Conformers of CNc1nn(C(C)=O)cc1/N=C(/[C@H]1CO1)S(=O)(=O)c1cnns1, calculated (isolated molecules, atoms numbered as in the SMILES, hydrogens last, ±0.1 kcal/mol)

conformer,shape,ΔE (kcal/mol)
1,C1-N2-C3-N4 -9°; N4-N5-C6-C7 0°; C9-C10-N11-C12 117°; N11-C12-C13-C14 17°; N11-C12-S16-O17 -165°; hydrogen bond N2-H···O18 2.09 Å,0.00
2,C1-N2-C3-N4 131°; N4-N5-C6-C7 -1°; C9-C10-N11-C12 58°; N11-C12-C13-C14 -53°; N11-C12-S16-O17 -75°,0.46
3,C1-N2-C3-N4 -137°; N4-N5-C6-C7 -1°; C9-C10-N11-C12 -67°; N11-C12-C13-C14 -24°; N11-C12-S16-O17 69°,0.58
4,C1-N2-C3-N4 14°; N4-N5-C6-C7 1°; C9-C10-N11-C12 130°; N11-C12-C13-C14 -104°; N11-C12-S16-O17 -134°,2.47